# Conformers (calculated, gas phase, atoms numbered as in the SMILES, hydrogens last, ±0.4 kJ/mol)

## NC[C@H]1CC[C@@H](B(O)O)C1

conformer: shape, relative energy (kJ/mol)
1: H11-N1-C2-C3 66°; N1-C2-C3-C4 67°; C5-C6-B7-O8 -120°; C6-B7-O8-H21 0°; C6-B7-O9-H22 -179°, 0.0
2: H11-N1-C2-C3 -58°; N1-C2-C3-C4 179°; C5-C6-B7-O8 168°; C6-B7-O8-H21 179°; C6-B7-O9-H22 1°, 0.8
3: H11-N1-C2-C3 66°; N1-C2-C3-C4 67°; C5-C6-B7-O8 -53°; C6-B7-O8-H21 -180°; C6-B7-O9-H22 0°, 1.1

## O=C(N[C@H]1CN1)N[C@H]1C[C@H]2CCN[C@H](C(F)F)N[C@H]2C[C@H]1C(F)F

1: O1-C2-N3-C4 -174°; C2-N3-C4-C5 -143°; O1-C2-N7-C8 -15°; C2-N7-C8-C9 143°; N13-C14-C15-F16 -64°; N7 on C8 axial; C11 on C10 axial; N18 on C19 equatorial; C22 on C21 equatorial, 0.0
2: O1-C2-N3-C4 -173°; C2-N3-C4-C5 -142°; O1-C2-N7-C8 -13°; C2-N7-C8-C9 148°; N13-C14-C15-F16 178°; N7 on C8 axial; C11 on C10 axial; N18 on C19 equatorial; C22 on C21 equatorial, 6.1
3: O1-C2-N3-C4 -163°; C2-N3-C4-C5 -148°; O1-C2-N7-C8 -13°; C2-N7-C8-C9 120°; N13-C14-C15-F16 -60°; N7 on C8 axial; C11 on C10 axial; N18 on C19 equatorial; C22 on C21 equatorial; hydrogen bond N7-H···N6 2.28 Å, 8.8
4: O1-C2-N3-C4 -160°; C2-N3-C4-C5 -153°; O1-C2-N7-C8 -4°; C2-N7-C8-C9 169°; N13-C14-C15-F16 -65°, 16.6
5: O1-C2-N3-C4 -169°; C2-N3-C4-C5 -146°; O1-C2-N7-C8 -14°; C2-N7-C8-C9 158°; N13-C14-C15-F16 171°, 22.0

## O=C(N[C@H]1CN1)N[C@H]1C[C@H]2CCN[C@@H](C(F)F)N[C@H]2C[C@@H]1C(F)F

1: O1-C2-N3-C4 160°; C2-N3-C4-C5 -34°; O1-C2-N7-C8 9°; C2-N7-C8-C9 166°; N13-C14-C15-F16 61°; hydrogen bond N7-H···N6 2.01 Å, 0.0
2: O1-C2-N3-C4 -160°; C2-N3-C4-C5 -153°; O1-C2-N7-C8 -2°; C2-N7-C8-C9 149°; N13-C14-C15-F16 -176°, 5.9
3: O1-C2-N3-C4 12°; C2-N3-C4-C5 85°; O1-C2-N7-C8 14°; C2-N7-C8-C9 77°; N13-C14-C15-F16 57°, 7.1
4: O1-C2-N3-C4 171°; C2-N3-C4-C5 83°; O1-C2-N7-C8 13°; C2-N7-C8-C9 140°; N13-C14-C15-F16 57°, 9.9
5: O1-C2-N3-C4 -178°; C2-N3-C4-C5 75°; O1-C2-N7-C8 13°; C2-N7-C8-C9 -67°; N13-C14-C15-F16 69°, 11.7

## O=C(N[C@H]1CN1)N[C@H]1C[C@@H]2CCN[C@H](C(F)F)N[C@H]2C[C@@H]1C(F)F

1: O1-C2-N3-C4 -165°; C2-N3-C4-C5 -149°; O1-C2-N7-C8 -11°; C2-N7-C8-C9 165°; N13-C14-C15-F16 172°; N7 on C8 axial; C11 on C10 equatorial; N18 on C19 equatorial; C22 on C21 axial, 0.0
2: O1-C2-N3-C4 -159°; C2-N3-C4-C5 -151°; O1-C2-N7-C8 1°; C2-N7-C8-C9 78°; N13-C14-C15-F16 -59°; N7 on C8 axial; C11 on C10 equatorial; N18 on C19 equatorial; C22 on C21 axial, 7.9
3: O1-C2-N3-C4 -162°; C2-N3-C4-C5 -151°; O1-C2-N7-C8 -1°; C2-N7-C8-C9 145°; N13-C14-C15-F16 57°, 13.0
4: O1-C2-N3-C4 163°; C2-N3-C4-C5 83°; O1-C2-N7-C8 12°; C2-N7-C8-C9 140°; N13-C14-C15-F16 178°, 15.8
5: O1-C2-N3-C4 -163°; C2-N3-C4-C5 -151°; O1-C2-N7-C8 -7°; C2-N7-C8-C9 164°; N13-C14-C15-F16 -180°; N7 on C8 axial; C11 on C10 equatorial; N18 on C19 equatorial; C22 on C21 axial, 23.2